# Geometry and vibrations, computed (gas phase, Å, at the energy minimum)

## C1Cc2nsnc2S1, C4H4N2S2

Harmonic vibrations (cm^-1): 141, 206, 265, 374, 467, 503, 512, 632, 671, 719, 785, 798, 807, 859, 981, 1006, 1090, 1155, 1200, 1299, 1318, 1345, 1431, 1478, 1496, 1565, 3053, 3078, 3123, 3147
Zero-point energy: 212 kJ/mol
Entropy at 298.15 K (vibrations below 60 cm^-1 counted as 60): 340.9 J/(mol K)
Rotational constants (GHz): 3.462, 1.254, 0.939

12
C4H4N2S2
C -0.937 0.821 -0.959
C 0.117 -0.290 -1.085
C 0.482 -0.633 0.322
N 1.075 -1.679 0.841
S 1.244 -1.365 2.446
N 0.550 0.127 2.500
C 0.184 0.388 1.270
S -0.591 1.784 0.569
H -1.934 0.397 -0.862
H -0.924 1.509 -1.799
H -0.268 -1.142 -1.640
H 1.003 0.084 -1.602

## C1CN[C@@H]2CCCc3onnc3[C@H]2C1, C10H15N3O

Harmonic vibrations (cm^-1): 44, 93, 147, 195, 217, 237, 283, 326, 331, 373, 397, 426, 454, 476, 520, 568, 661, 666, 682, 714, 751, 795, 815, 865, 870, 907, 919, 932, 970, 1003, 1011, 1027, 1061, 1085, 1106, 1136, 1151, 1163, 1175, 1194, 1204, 1218, 1249, 1254, 1275, 1301, 1328, 1333, 1342, 1352, 1371, 1381, 1392, 1394, 1401, 1408, 1428, 1436, 1484, 1486, 1490, 1492, 1502, 1504, 1510, 1657, 2985, 2999, 3018, 3022, 3025, 3029, 3040, 3046, 3074, 3077, 3090, 3094, 3099, 3103, 3497
Zero-point energy: 659 kJ/mol
Entropy at 298.15 K (vibrations below 60 cm^-1 counted as 60): 432.9 J/(mol K)
Rotational constants (GHz): 1.144, 0.594, 0.417

29
C10H15N3O
C 0.402 2.788 0.674
C 0.299 2.714 -0.842
N -0.571 1.635 -1.290
C -0.219 0.317 -0.769
C -1.302 -0.630 -1.298
C -1.398 -2.043 -0.726
C -0.062 -2.767 -0.585
C 0.673 -2.221 0.585
O 1.460 -3.030 1.298
N 1.948 -2.249 2.392
N 1.466 -1.097 2.287
C 0.649 -0.998 1.176
C -0.003 0.286 0.760
C 0.888 1.452 1.210
H -0.580 3.028 1.090
H 1.085 3.584 0.975
H 1.292 2.544 -1.268
H -0.076 3.647 -1.262
H -1.525 1.847 -1.019
H 0.744 0.051 -1.221
H -1.166 -0.682 -2.380
H -2.269 -0.144 -1.140
H -2.054 -2.624 -1.375
H -1.875 -2.020 0.255
H 0.536 -2.667 -1.494
H -0.218 -3.833 -0.420
H -0.981 0.386 1.247
H 0.954 1.457 2.297
H 1.903 1.268 0.841

## C1Cc2snnc2CN1, C5H7N3S

Harmonic vibrations (cm^-1): 120, 180, 292, 324, 339, 436, 474, 536, 563, 632, 663, 682, 803, 828, 907, 935, 1004, 1021, 1070, 1093, 1169, 1190, 1214, 1243, 1285, 1291, 1299, 1359, 1397, 1435, 1480, 1484, 1504, 1511, 1573, 2956, 2964, 3055, 3097, 3099, 3105, 3554
Zero-point energy: 330 kJ/mol
Entropy at 298.15 K (vibrations below 60 cm^-1 counted as 60): 352.2 J/(mol K)
Rotational constants (GHz): 2.985, 1.248, 0.909

16
C5H7N3S
C 1.268 0.227 0.859
C 1.351 0.287 -0.665
C -0.044 0.269 -1.205
S -0.607 0.670 -2.748
N -2.219 0.359 -2.343
N -2.324 -0.026 -1.120
C -1.133 -0.093 -0.459
C -1.032 -0.517 0.969
N 0.363 -0.849 1.247
H 0.937 1.205 1.237
H 2.252 0.021 1.274
H 1.882 1.185 -0.982
H 1.902 -0.578 -1.037
H -1.653 -1.395 1.135
H -1.414 0.291 1.609
H 0.472 -1.055 2.229

## C1N[C@@H]2C[C@@H]3C[C@@H]3C[C@@H]2CO1, C9H15NO

Harmonic vibrations (cm^-1): 106, 161, 204, 274, 321, 325, 348, 402, 410, 511, 519, 590, 685, 705, 749, 808, 814, 840, 883, 888, 903, 935, 968, 998, 1028, 1041, 1051, 1068, 1101, 1104, 1134, 1140, 1141, 1155, 1178, 1196, 1240, 1248, 1258, 1290, 1308, 1320, 1336, 1353, 1378, 1391, 1394, 1403, 1406, 1431, 1436, 1471, 1491, 1493, 1502, 1505, 1521, 2893, 2906, 2983, 3013, 3026, 3044, 3055, 3097, 3100, 3117, 3139, 3151, 3166, 3236, 3513
Zero-point energy: 618 kJ/mol
Entropy at 298.15 K (vibrations below 60 cm^-1 counted as 60): 380.4 J/(mol K)
Rotational constants (GHz): 2.084, 0.952, 0.852

26
C9H15NO
C -1.509 0.449 -1.964
N -0.906 -0.591 -1.152
C 0.496 -0.265 -0.897
C 1.232 -1.375 -0.157
C 0.973 -1.452 1.328
C -0.411 -1.575 1.897
C 0.348 -0.282 2.048
C -0.099 0.938 1.262
C 0.523 1.057 -0.130
C -0.220 2.098 -0.958
O -1.538 1.665 -1.264
H -2.539 0.186 -2.191
H -0.951 0.603 -2.905
H -0.979 -1.481 -1.631
H 1.022 -0.099 -1.853
H 1.009 -2.334 -0.636
H 2.300 -1.198 -0.306
H 1.744 -1.978 1.875
H -1.234 -1.561 1.197
H -0.541 -2.197 2.769
H 0.737 -0.078 3.036
H 0.160 1.839 1.822
H -1.183 0.935 1.154
H 1.569 1.367 -0.040
H 0.323 2.294 -1.891
H -0.328 3.035 -0.414

## C1N[C@@H]2C[C@H]3C[C@@H]3C[C@@H]2CO1, C9H15NO

Harmonic vibrations (cm^-1): 80, 133, 187, 257, 291, 340, 380, 393, 406, 485, 506, 531, 622, 661, 737, 792, 833, 862, 869, 891, 927, 952, 986, 1000, 1014, 1038, 1065, 1082, 1096, 1106, 1116, 1140, 1160, 1164, 1180, 1208, 1239, 1251, 1259, 1271, 1290, 1295, 1312, 1337, 1350, 1364, 1380, 1404, 1419, 1427, 1461, 1471, 1500, 1503, 1508, 1514, 1541, 2962, 2982, 3015, 3016, 3019, 3026, 3033, 3077, 3081, 3098, 3112, 3126, 3133, 3223, 3528
Zero-point energy: 616 kJ/mol
Entropy at 298.15 K (vibrations below 60 cm^-1 counted as 60): 387.4 J/(mol K)
Rotational constants (GHz): 2.422, 0.855, 0.709

26
C9H15NO
C -2.665 0.212 -0.897
N -1.255 0.078 -1.252
C -0.420 0.878 -0.351
C 0.967 1.120 -1.013
C 1.709 -0.154 -0.751
C 3.031 -0.623 -0.204
C 1.890 -0.304 0.729
C 0.661 -0.945 1.296
C -0.443 0.122 1.026
C -1.829 -0.518 1.156
O -2.811 0.269 0.502
H -3.209 -0.646 -1.307
H -3.114 1.139 -1.269
H -1.126 0.370 -2.212
H -0.886 1.856 -0.173
H 1.461 1.972 -0.545
H 0.812 1.366 -2.068
H 1.160 -0.999 -1.153
H 3.877 0.045 -0.123
H 3.288 -1.642 -0.454
H 2.070 0.661 1.195
H 0.428 -1.876 0.776
H 0.698 -1.157 2.368
H -0.339 0.889 1.799
H -1.816 -1.525 0.729
H -2.138 -0.588 2.197

## C1N[C@@H]2CC[C@@H]2CS1, C6H11NS

Harmonic vibrations (cm^-1): 156, 187, 290, 333, 351, 404, 431, 618, 634, 697, 748, 757, 774, 835, 884, 917, 934, 946, 975, 1034, 1055, 1107, 1134, 1163, 1201, 1219, 1234, 1254, 1263, 1269, 1289, 1295, 1311, 1374, 1420, 1470, 1475, 1491, 1506, 1516, 3037, 3057, 3066, 3069, 3077, 3084, 3110, 3120, 3131, 3137, 3535
Zero-point energy: 439 kJ/mol
Entropy at 298.15 K (vibrations below 60 cm^-1 counted as 60): 346.6 J/(mol K)
Rotational constants (GHz): 3.034, 1.577, 1.198

19
C6H11NS
C 0.840 -1.847 -0.590
N -0.430 -1.753 0.086
C -0.848 -0.408 0.417
C -1.355 0.538 -0.687
C -0.792 1.709 0.153
C 0.155 0.703 0.853
C 1.502 0.618 0.149
S 2.230 -1.035 0.269
H 0.761 -1.398 -1.580
H 1.110 -2.893 -0.710
H -0.392 -2.308 0.930
H -1.621 -0.487 1.181
H -0.798 0.412 -1.614
H -2.419 0.520 -0.910
H -1.538 2.104 0.841
H -0.325 2.535 -0.381
H 0.306 0.809 1.926
H 2.210 1.324 0.579
H 1.405 0.858 -0.912